Reaction energies (calculated, isolated molecules, 298.15 K, from a machine-learned potential, ±3 kJ/mol):

reaction: type | ΔH (kJ/mol) | ΔG (kJ/mol)
NC1CNC(NO)C1 + ClCl → NC1CNC(NO)C1Cl + Cl: chlorination of a saturated carbon | -120.5 | -116.1
NC1CNC(NO)C1 + ClCl → NC1CNC(Cl)(NO)C1 + Cl: chlorination of a saturated carbon | -143.0 | -140.1
NC1CNCC(C(=O)O)C1 + C → CC1CNCC(N)C1 + O=CO: exchange of groups with methane | 39.1 | 31.4
NC1CNCC(C(=O)O)C1 + ClCl → NC1CNC(Cl)C(C(=O)O)C1 + Cl: chlorination of a saturated carbon | -147.4 | -143.7
NC1CNCC(C(=O)O)C1 → NC1CCCNC1 + O=C=O: loss of carbon dioxide | -22.1 | -65.6
NC1CNCC(C(=O)O)C1 + CO → COC(=O)C1CNCC(N)C1 + O: esterification with methanol | -19.1 | -13.7
NC1CNCC(C(=O)O)C1 + ClCl → NC1CC(C(=O)O)CNC1Cl + Cl: chlorination of a saturated carbon | -143.8 | -140.4
NC1CNCC(O)C1 → NC1CC=CNC1 + O: loss of water | 32.6 | -18.5
NC1CNCC(O)C1 + ClCl → NC1CNC(Cl)C(O)C1 + Cl: chlorination of a saturated carbon | -128.5 | -129.1
NC1CNCC(O)C1 → NC1CNCC(=O)C1 + [H][H]: loss of hydrogen from the alcohol | 75.2 | 34.3
NC1CNCC(O)C1 → NC1C=CCNC1 + O: loss of water | 59.9 | 8.0
NC1CNCC(O)C1 + ClCl → NC1CC(O)CNC1Cl + Cl: chlorination of a saturated carbon | -136.4 | -133.4
NC1CNCC1(F)CCO → NC1CNCC1(F)CC=O + [H][H]: loss of hydrogen from the alcohol | 85.4 | 45.1
NC1CNCC1(F)CCO + ClCl → NC1CNCC1(F)CC(O)Cl + Cl: chlorination of a saturated carbon | -138.7 | -135.2
NC1CNCC1(F)CCO + ClCl → NC1CNC(Cl)C1(F)CCO + Cl: chlorination of a saturated carbon | -123.1 | -121.6
NC1CNCC1(F)CCO → C=CC1(F)CNCC1N + O: loss of water | 52.8 | 0.1
NC1CNCC1(F)CCO + C → CC1(F)CNCC1N + CCO: exchange of groups with methane | 25.1 | 10.0
NC1CNCC1(F)CCO + C → CCC1(F)CNCC1N + CO: exchange of groups with methane | 38.5 | 24.3
NC1CNc2snnc21 + ClCl → NC1(Cl)CNc2snnc21 + Cl: chlorination of a saturated carbon | -136.9 | -134.0
NC1CNc2snnc21 + ClCl → NC1c2nnsc2NC1Cl + Cl: chlorination of a saturated carbon | -132.1 | -130.0
NC1COCC1S(=O)(=O)Nc1nnno1 + ClCl → NC1COC(Cl)C1S(=O)(=O)Nc1nnno1 + Cl: chlorination of a saturated carbon | -130.7 | -131.0
NC1COCC1S(=O)(=O)Nc1nnno1 + ClCl → NC1COCC1(Cl)S(=O)(=O)Nc1nnno1 + Cl: chlorination of a saturated carbon | -109.5 | -105.3